Proton affinities (computed, isolated molecules, 298.15 K, from a machine-learned potential, ±0.5 kcal/mol):

CC(C)CNC(=O)OCC1CC1

ion formed: atom; proton affinity (kcal/mol)
CC(C)CNC(=[OH+])OCC1CC1: O; 214.2
CC(C)CNC(=O)[OH+]CC1CC1: O; 189.4

CN(C)CCc1nc(CN)ccc1F

C[NH+](C)CCc1nc(CN)ccc1F: N; 246.5
CN(C)CCc1[nH+]c(CN)ccc1F: N; 242.1
CN(C)CCc1nc(C[NH3+])ccc1F: N; 231.4

C#CC1CC(C(C)(C)C)C(=O)O1

C#CC1CC(C(C)(C)C)C(=[OH+])O1: O; 203.7